Computed proton affinities (gas phase, 298.15 K, ±0.5 kcal/mol):

**OCc1ccc2cccc(C3CC3)c2c1**

ion formed,atom,proton affinity (kcal/mol)
[OH2+]Cc1ccc2cccc(C3CC3)c2c1,O,194.7

**O=C(O)C1CCSN1**

ion formed,atom,proton affinity (kcal/mol)
O=C(O)C1CCS[NH2+]1,N,215.7
O=C(O)C1CC[SH+]N1,S,202.4
OC(=[OH+])C1CCSN1,O,202.0

**C=CCC(=O)OCBr**

ion formed,atom,proton affinity (kcal/mol)
C=CCC(=[OH+])OCBr,O,197.3
C=CCC(=O)[OH+]CBr,O,178.2

**N#CCNC(=O)c1cccc(C(=O)O)c1**

ion formed,atom,proton affinity (kcal/mol)
N#CCNC(=[OH+])c1cccc(C(=O)O)c1,O,204.3
N#CCNC(=O)c1cccc(C(O)=[OH+])c1,O,200.0
N#CCNC(=O)c1cccc(C(=O)[OH2+])c1,O,183.3

**CS(=O)(=O)C1CCCC(C2CC2)N1**

ion formed,atom,proton affinity (kcal/mol)
CS(=O)(=O)C1CCCC(C2CC2)[NH2+]1,N,225.2

**CN(CC#N)C(=O)CC(N)=O**

ion formed,atom,proton affinity (kcal/mol)
CN(CC#N)C(=[OH+])CC(N)=O,O,217.4
CN(CC#N)C(=O)CC(N)=[OH+],O,217.2